Reaction energies, computed (gas phase, 298.15 K, machine-learned potential, ±4 kJ/mol)

| reaction | type | ΔH (kJ/mol) | ΔG (kJ/mol) |
| --- | --- | --- | --- |
| c1ncc(CCC2CCCNCO2)cn1 + methane, C → CC1CCCNCO1 + CCc1cncnc1 | exchange of groups with methane | 13 | 1 |
| c1ncc(CCC2CCCNCO2)cn1 + chlorine, ClCl → Clc1ncc(CCC2CCCNCO2)cn1 + hydrogen chloride, Cl | chlorination of the aromatic ring | -126 | -123 |
| c1ncc(CCC2CCCNCO2)cn1 + methane, C → CCC1CCCNCO1 + Cc1cncnc1 | exchange of groups with methane | 12 | -2 |
| c1ncc(CCC2CCCNCO2)cn1 + chlorine, ClCl → ClC1CCC(CCc2cncnc2)OCN1 + hydrogen chloride, Cl | chlorination of a saturated carbon | -147 | -143 |
| NC(Br)CCc1ccc(F)cc1 + nitric acid, O[N+](=O)[O-] → NC(Br)CCc1ccc(F)cc1[N+](=O)[O-] + water, O | nitration of the aromatic ring with nitric acid | -111 | -104 |
| NC(Br)CCc1ccc(F)cc1 + nitric acid, O[N+](=O)[O-] → NC(Br)CCc1ccc(F)c([N+](=O)[O-])c1 + water, O | nitration of the aromatic ring with nitric acid | -99 | -92 |
| NC(Br)CCc1ccc(F)cc1 → NC=CCc1ccc(F)cc1 + hydrogen bromide, Br | loss of hydrogen bromide | 79 | 32 |
| NC(Br)CCc1ccc(F)cc1 + chlorine, ClCl → NC(Br)CC(Cl)c1ccc(F)cc1 + hydrogen chloride, Cl | chlorination of a saturated carbon | -123 | -120 |
| CP(C)C1(S(=O)(=O)NCCCc2nnon2)CCNCN1 + chlorine, ClCl → CP(CCl)C1(S(=O)(=O)NCCCc2nnon2)CCNCN1 + hydrogen chloride, Cl | chlorination of a saturated carbon | -97 | -95 |
| CP(C)C1(S(=O)(=O)NCCCc2nnon2)CCNCN1 + chlorine, ClCl → CP(C)C1(S(=O)(=O)NCC(Cl)Cc2nnon2)CCNCN1 + hydrogen chloride, Cl | chlorination of a saturated carbon | -126 | -124 |
| CP(C)C1(S(=O)(=O)NCCCc2nnon2)CCNCN1 + methane, C → CCCc1nnon1 + CNS(=O)(=O)C1(P(C)C)CCNCN1 | exchange of groups with methane | 27 | 8 |
| C#CCOCOCC=C + bromine, BrBr → C#CCOCOCC(Br)CBr | addition of bromine to the C=C bond | -120 | -69 |
| C#CCOCOCC=C + hydrogen chloride, Cl → C#CCOCOCCCCl | addition of hydrogen chloride to the C=C bond | -66 | -20 |
| C#CCOCOCC=C + hydrogen bromide, Br → C#CCOCOCC(C)Br | addition of hydrogen bromide to the C=C bond | -83 | -36 |
| C#CCOCOCC=C + water, O → C#CCOCOCC(C)O | addition of water to the C=C bond | -62 | -15 |
| CSc1nc(C(F)(F)F)c(P(C)C)cc1NC(C)=O + hydrogen peroxide, OO → CC(=O)Nc1cc(P(C)C)c(C(F)(F)F)nc1S(C)=O + water, O | oxidation of the sulfur atom with hydrogen peroxide | -213 | -204 |
| CSc1nc(C(F)(F)F)c(P(C)C)cc1NC(C)=O + nitric acid, O[N+](=O)[O-] → CSc1nc(C(F)(F)F)c(P(C)C)c([N+](=O)[O-])c1NC(C)=O + water, O | nitration of the aromatic ring with nitric acid | -72 | -63 |
| CSc1nc(C(F)(F)F)c(P(C)C)cc1NC(C)=O + water, O → acetic acid, CC(=O)O + CSc1nc(C(F)(F)F)c(P(C)C)cc1N | hydrolysis of the C(=O)-N bond | 5 | -1 |
| CSc1nc(C(F)(F)F)c(P(C)C)cc1NC(C)=O + chlorine, ClCl → CSc1nc(C(F)(F)F)c(P(C)C)c(Cl)c1NC(C)=O + hydrogen chloride, Cl | chlorination of the aromatic ring | -88 | -85 |